Bonds broken and formed (calculated, isolated molecules, 298.15 K, bond dissociation enthalpies in kJ/mol, ±1.8 kJ/mol):

CC(Cl)B(O)O + bromine, BrBr → CC(Cl)(Br)B(O)O + hydrogen bromide, Br
Broken: C-H in CC(Cl)B(O)O 370.9, Br-Br in bromine, BrBr 192.5
Formed: C-Br in CC(Cl)(Br)B(O)O 238.7, H-Br in hydrogen bromide, Br 364.7
ΔH = 563.4 - 603.4 = -40.0 kJ/mol

CC(Cl)Br + methane, C → chloromethane, CCl + bromoethane, CCBr
Broken: Cl-C in CC(Cl)Br 335.5, C-H in methane, C 438.0
Formed: Cl-C in chloromethane, CCl 349.7, C-H in bromoethane, CCBr 412.7
ΔH = 773.5 - 762.4 = 11.1 kJ/mol